Calculated reaction energies (gas phase, 298.15 K, machine-learned potential, ±0.6 kcal/mol)

| reaction | reaction enthalpy (kcal/mol) |
| --- | --- |
| NN1CCC(Cl)C1 ⇌ NN1CC=CC1 + hydrogen chloride (Cl) | 15.4 |
| NN1CCC(O)C1 + chlorine (ClCl) ⇌ NN1CCC(O)C1Cl + hydrogen chloride (Cl) | -32.8 |
| NN1CCCC1 + chlorine (ClCl) ⇌ NN1CCCC1Cl + hydrogen chloride (Cl) | -37.3 |
| O=C(O)C1CCN(C(F)(F)F)C1 + methylamine (CN) ⇌ CNC(=O)C1CCN(C(F)(F)F)C1 + water (O) | -7.7 |
| O=C(O)C1CCN(C2CC2)C1 + methane (C) ⇌ CC1CCN(C2CC2)C1 + formic acid (O=CO) | 9.5 |
| O=C(O)C1CCN(CO)C1 + methylamine (CN) ⇌ CNC(=O)C1CCN(CO)C1 + water (O) | -7.8 |